Bond dissociation enthalpies, calculated (gas phase, 298.15 K, some bonds left out, machine-learned potential, ±2 kJ/mol)

**O=NOCc1ccc(F)cc1**

bond  radicals formed            bond dissociation enthalpy (kJ/mol)
N-O   [N]=O + [O]Cc1ccc(F)cc1    172
C-O   [O]N=O + [CH2]c1ccc(F)cc1  195
C-C   [CH2]ON=O + Fc1cc[c]cc1    420
C-F   O=NOCc1cc[c]cc1 + [F]      529
C-H   O=NO[CH]c1ccc(F)cc1 + [H]  356
C-H   O=NOCc1[c]cc(F)cc1 + [H]   474
C-H   O=NOCc1c[c]c(F)cc1 + [H]   482

**CN(C)C(O)C(=O)OCS**

bond  radicals formed              bond dissociation enthalpy (kJ/mol)
C-N   [CH3] + C[N]C(O)C(=O)OCS     335
C-N   C[N]C + O=C([CH]O)OCS        275
C-O   CN(C)[CH]C(=O)OCS + [OH]     326
C-C   CN(C)[CH]O + O=[C]OCS        358
C-O   CN(C)C(O)[C]=O + [O]CS       409
C-S   [CH2]OC(=O)C(O)N(C)C + [SH]  303
C-H   [CH2]N(C)C(O)C(=O)OCS + [H]  384
C-H   CN(C)[C](O)C(=O)OCS + [H]    327
O-H   CN(C)C([O])C(=O)OCS + [H]    456
C-H   CN(C)C(O)C(=O)O[CH]S + [H]   397
S-H   CN(C)C(O)C(=O)OC[S] + [H]    364